Calculated reaction thermochemistry (gas phase, 298.15 K, ±0.03 eV)

reaction	type	ΔH (eV)	ΔG (eV)
ON=C(B(O)O)c1ccc2ccccc2c1 + O[N+](=O)[O-] ⇌ O=[N+]([O-])c1cccc2cc(C(=NO)B(O)O)ccc12 + O	nitration of the aromatic ring with nitric acid	-1.097	-1.028
ON=C(B(O)O)c1ccc2ccccc2c1 + C ⇌ Cc1ccc2ccccc2c1 + ON=CB(O)O	exchange of groups with methane	0.206	0.069
CC(C)N(F)C(=O)O + ClCl ⇌ CC(CCl)N(F)C(=O)O + Cl	chlorination of a saturated carbon	-1.144	-1.129
CC(C)N(F)C(=O)O + ClCl ⇌ CC(C)(Cl)N(F)C(=O)O + Cl	chlorination of a saturated carbon	-1.231	-1.189
C#Cc1cc(Br)cc(S(C)(=O)=O)c1 + C ⇌ C#C + Cc1cc(Br)cc(S(C)(=O)=O)c1	exchange of groups with methane	0.274	0.245
C#Cc1cc(Br)cc(S(C)(=O)=O)c1 + O[N+](=O)[O-] ⇌ C#Cc1cc(S(C)(=O)=O)cc(Br)c1[N+](=O)[O-] + O	nitration of the aromatic ring with nitric acid	-0.869	-0.818
CN(C)C1COC([N+](=O)[O-])C1 + 3 [H][H] ⇌ CN(C)C1COC(N)C1 + 2 O	reduction of the nitro group with hydrogen	-4.615	-4.484
CN(C)C1COC([N+](=O)[O-])C1 + ClCl ⇌ CN(C)C1COC([N+](=O)[O-])C1Cl + Cl	chlorination of a saturated carbon	-1.113	-1.072
N#CC1CC(S)C(=O)O1 + ClCl ⇌ N#CC1CC(S)(Cl)C(=O)O1 + Cl	chlorination of a saturated carbon	-1.094	-1.059
N#CC1CC(S)C(=O)O1 + ClCl ⇌ N#CC1OC(=O)C(S)C1Cl + Cl	chlorination of a saturated carbon	-1.091	-1.065
CC(=O)OC(N)C(=O)NCC(C)(C)C + ClCl ⇌ CC(=O)OC(N)C(=O)NCC(C)(C)CCl + Cl	chlorination of a saturated carbon	-1.238	-1.191
CC(=O)OC(N)C(=O)NCC(C)(C)C + C ⇌ CC(C)C + CCNC(=O)C(N)OC(C)=O	exchange of groups with methane	0.218	0.116
c1ccc(-c2csc(C3CC3)n2)cc1 + [H][H] ⇌ CC(C)c1nc(-c2ccccc2)cs1	opening of the three-membered ring with hydrogen	-1.575	-1.232
c1ccc(-c2csc(C3CC3)n2)cc1 + [H][H] ⇌ CCCc1nc(-c2ccccc2)cs1	opening of the three-membered ring with hydrogen	-1.517	-1.175
Fc1nccc(C2CC2)n1 + ClCl ⇌ Fc1nc(Cl)cc(C2CC2)n1 + Cl	chlorination of the aromatic ring	-1.307	-1.284
Fc1nccc(C2CC2)n1 + ClCl ⇌ Fc1nccc(C2CC2Cl)n1 + Cl	chlorination of a saturated carbon	-1.192	-1.172
ClCC=Cc1ccc(Cl)cc1 + ClCl ⇌ ClCC=Cc1ccc(Cl)cc1Cl + Cl	chlorination of the aromatic ring	-1.223	-1.195
ClCC=Cc1ccc(Cl)cc1 + Cl ⇌ ClCC(Cl)Cc1ccc(Cl)cc1	addition of hydrogen chloride to the C=C bond	-0.604	-0.101
COC(=O)c1cccc(OCO)c1 + O[N+](=O)[O-] ⇌ COC(=O)c1cc(OCO)cc([N+](=O)[O-])c1 + O	nitration of the aromatic ring with nitric acid	-1.282	-1.216
COC(=O)c1cccc(OCO)c1 + ClCl ⇌ O=C(OCCl)c1cccc(OCO)c1 + Cl	chlorination of a saturated carbon	-1.224	-1.187
C=C(C1CO1)C1CO1 + C=CC=C ⇌ C1=CCC(C2CO2)(C2CO2)CC1	Diels-Alder reaction with 1,3-butadiene	-1.716	-1.036
C=C(C1CO1)C1CO1 + Br ⇌ CC(Br)(C1CO1)C1CO1	addition of hydrogen bromide to the C=C bond	-0.825	-0.330